Calculated positions (Å), displacements from the relaxed shape (Å), forces (eV/Å, ±0.009) and work on the way back, half of force times distance (eV), a distorted molecule. Atoms in the order of the SMILES, hydrogens last

## C[Si](C)(C)[C@@H](C=O)CCC#N

atom x y z dx dy dz Fx Fy Fz work
C1 -1.272 -0.288 2.538 -0.083 -0.001 0.065 1.262 2.549 0.716 0.030
Si2 -0.881 0.515 0.893 -0.057 0.016 0.071 1.442 -0.183 -1.567 0.098
C3 -2.380 0.595 -0.204 -0.014 0.025 0.018 2.608 1.570 -3.363 0.029
C4 -0.070 2.232 1.014 0.028 0.033 -0.051 2.738 -3.965 0.408 0.037
C5 0.498 -0.527 -0.042 0.021 0.035 0.050 -1.840 -1.920 -2.261 0.109
C6 -0.035 -2.176 -0.209 -0.046 -0.199 -0.096 2.375 5.279 3.276 0.737
O7 -0.345 -2.534 -1.293 0.091 0.002 -0.201 -0.642 -1.762 0.111 0.042
C8 0.742 -0.028 -1.583 -0.026 -0.007 -0.094 2.819 2.875 5.356 0.298
C9 1.994 -0.673 -2.140 0.041 0.048 0.028 -5.878 -3.624 -1.253 0.225
C10 3.065 -0.523 -1.395 -0.109 0.060 -0.019 14.747 1.006 9.568 0.864
N11 4.170 -0.470 -0.676 0.060 -0.012 0.032 -9.124 -0.304 -5.814 0.365
H12 -0.294 -0.498 3.041 -0.014 -0.075 -0.019 -0.600 1.084 0.145 0.038
H13 -1.569 -1.276 2.487 0.097 -0.015 0.127 -1.666 -1.862 -0.469 0.097
H14 -1.979 0.410 3.108 -0.115 0.065 0.056 1.112 -1.353 -0.368 0.118
H15 -3.171 1.089 0.195 -0.019 -0.035 -0.100 -2.178 2.079 1.515 0.091
H16 -2.809 -0.332 -0.352 -0.065 0.099 0.081 -0.489 -2.393 -0.715 0.132
H17 -2.224 1.122 -1.305 -0.040 0.055 -0.129 -0.101 -1.433 2.780 0.217
H18 0.158 2.698 0.093 0.085 -0.010 -0.024 0.514 0.171 -0.949 -0.032
H19 0.831 2.080 1.696 -0.023 -0.068 0.100 -0.901 0.513 -1.073 0.061
H20 -0.725 2.799 1.487 0.051 -0.020 -0.167 -2.864 2.927 2.355 0.299
H21 1.442 -0.487 0.523 0.075 0.023 -0.025 -0.218 -0.191 -0.114 0.009
H22 0.053 -2.514 0.951 -0.011 -0.001 0.100 -0.800 -1.079 -2.629 0.127
H23 -0.056 -0.127 -2.180 0.051 0.044 -0.057 -2.930 -0.741 -2.009 0.034
H24 0.906 1.136 -1.430 -0.062 0.086 0.015 -0.044 -2.178 -0.708 0.098
H25 2.162 -0.387 -3.086 0.030 -0.090 0.069 0.673 1.525 -3.548 0.181
H26 1.829 -1.805 -2.315 0.092 -0.025 -0.017 -0.016 1.412 0.610 0.024

Sum of the work: 4.327 eV. Energy above the relaxed shape: 4.605 eV